**Reaction enthalpies from bond strengths (computed, isolated molecules, 298.15 K, bond dissociation enthalpies in kJ/mol, machine-learned potential, ±2 kJ/mol)**

CC(=O)CSCO + Cl → OCSCCl + CC=O; broken C-C in CC(=O)CSCO 327, Cl-H in Cl 431; formed C-Cl in OCSCCl 322, C-H in CC=O 373; ΔH 758 - 695 = 63 kJ/mol

CC(=O)CSCOC(C)=O + N → CC(=O)OCSCC(N)=O + C; broken C-C in CC(=O)CSCOC(C)=O 356, N-H in N 449; formed C-N in CC(=O)OCSCC(N)=O 419, C-H in C 438; ΔH 805 - 857 = -52 kJ/mol